## Conformers (calculated, isolated molecules, atoms numbered as in the SMILES, hydrogens last, ±0.4 kJ/mol)

### C#CC(=O)/C(=C/C=C)P(C)C

| conformer | shape | relative energy (kJ/mol) |
| --- | --- | --- |
| 1 | C2-C3-C5-C6 -1°; C5-C6-C7-C8 -180°; C3-C5-P9-C10 52° | 0.0 |
| 2 | C2-C3-C5-C6 -25°; C5-C6-C7-C8 -175°; C3-C5-P9-C10 -118° | 11.6 |
| 3 | C2-C3-C5-C6 145°; C5-C6-C7-C8 176°; C3-C5-P9-C10 73° | 15.0 |

### C#CC(=O)/C(=C\C=C)P(C)C

| conformer | shape | relative energy (kJ/mol) |
| --- | --- | --- |
| 1 | C2-C3-C5-C6 -53°; C5-C6-C7-C8 -178°; C3-C5-P9-C10 70° | 0.0 |
| 2 | C2-C3-C5-C6 -55°; C5-C6-C7-C8 -180°; C3-C5-P9-C10 67° | 0.0 |
| 3 | C2-C3-C5-C6 -145°; C5-C6-C7-C8 179°; C3-C5-P9-C10 63° | 0.0 |
| 4 | C2-C3-C5-C6 68°; C5-C6-C7-C8 179°; C3-C5-P9-C10 39° | 0.2 |

### C#CC(=O)/C(=C/C=C)c1ccc(C(F)(F)F)cc1

| conformer | shape | relative energy (kJ/mol) |
| --- | --- | --- |
| 1 | C2-C3-C5-C6 0°; C5-C6-C7-C8 -180°; C3-C5-C9-C10 90°; C11-C12-C13-F14 90° | 0.0 |
| 2 | C2-C3-C5-C6 180°; C5-C6-C7-C8 180°; C3-C5-C9-C10 -91°; C11-C12-C13-F14 -36° | 3.9 |
| 3 | C2-C3-C5-C6 2°; C5-C6-C7-C8 -32°; C3-C5-C9-C10 120°; C11-C12-C13-F14 -154° | 13.7 |
| 4 | C2-C3-C5-C6 -170°; C5-C6-C7-C8 29°; C3-C5-C9-C10 67°; C11-C12-C13-F14 142° | 18.7 |